Computed bond lengths and angles (isolated molecules, atoms numbered as in the SMILES, hydrogens last)

C#Cc1ccc(O)[nH]1

bond,length (Å)
C1#C2,1.208
C2-C3,1.412
C3:C4,1.375
C4:C5,1.423
C5:C6,1.373
C6-O7,1.353
C6:N8,1.353
N8:C3,1.386
C1-H9,1.061
C4-H10,1.075
C5-H11,1.076
O7-H12,0.959
N8-H13,1.003

angle,value (degrees)
C1-C2-C3,179.2
C2-C3-C4,131.4
C2-C3-N8,121.5
C4-C3-N8,107.2
C3-C4-C5,108.1
C4-C5-C6,106.2
C5-C6-O7,133.2
C5-C6-N8,109.4
O7-C6-N8,117.4
C6-N8-C3,109.1

C#Cc1ccc([N+](=O)[O-])[nH]1

bond,length (Å)
C1#C2,1.207
C2-C3,1.415
C3:C4,1.389
C4:C5,1.408
C5:C6,1.376
C6-N7,1.422
N7=O8,1.230
N7-O9,1.222
C6:N10,1.357
N10:C3,1.366
C1-H11,1.062
C4-H12,1.075
C5-H13,1.074
N10-H14,1.006

angle,value (degrees)
C1-C2-C3,179.8
C2-C3-C4,130.3
C2-C3-N10,121.8
C4-C3-N10,107.9
C3-C4-C5,107.8
C4-C5-C6,105.8
C5-C6-N7,130.3
C5-C6-N10,110.1
N7-C6-N10,119.6
C6-N7-O8,116.8
C6-N7-O9,117.7
O8-N7-O9,125.5
C6-N10-C3,108.4